Calculated conformers (gas phase, atoms numbered as in the SMILES, hydrogens last, ±0.4 kJ/mol)

O/N=C\C#C[C@@H]1CC[C@@H]1C#Cc1ccc2[nH]nc(C(F)F)c2n1

conformer,shape,relative energy (kJ/mol)
1,H24-O1-N2-C3 -180°; N17-C18-C19-F20 -116°,0.0
2,H24-O1-N2-C3 -180°; N17-C18-C19-F20 121°,5.3
3,H24-O1-N2-C3 -176°; N17-C18-C19-F20 58°,6.1
4,H24-O1-N2-C3 180°; N17-C18-C19-F20 121°,10.3
5,H24-O1-N2-C3 179°; N17-C18-C19-F20 120°,10.5

CC#CC(=O)CCC(=O)C(F)F

conformer,shape,relative energy (kJ/mol)
1,C3-C4-C6-C7 -174°; C4-C6-C7-C8 69°; C6-C7-C8-O9 9°; C7-C8-C10-F11 54°,0.0
2,C3-C4-C6-C7 -177°; C4-C6-C7-C8 -63°; C6-C7-C8-O9 -40°; C7-C8-C10-F11 46°,0.5
3,C3-C4-C6-C7 179°; C4-C6-C7-C8 179°; C6-C7-C8-O9 -1°; C7-C8-C10-F11 59°,3.0

CC(C)C[C@@H](C=O)N=O

conformer,shape,relative energy (kJ/mol)
1,C1-C2-C4-C5 -180°; C2-C4-C5-C6 60°; C4-C5-C6-O7 -105°; C4-C5-N8-O9 98°,0.0
2,C1-C2-C4-C5 -60°; C2-C4-C5-C6 -179°; C4-C5-C6-O7 -99°; C4-C5-N8-O9 110°,0.3
3,C1-C2-C4-C5 -173°; C2-C4-C5-C6 76°; C4-C5-C6-O7 -6°; C4-C5-N8-O9 165°,2.9
4,C1-C2-C4-C5 59°; C2-C4-C5-C6 63°; C4-C5-C6-O7 -99°; C4-C5-N8-O9 -66°,3.0
5,C1-C2-C4-C5 -77°; C2-C4-C5-C6 64°; C4-C5-C6-O7 -119°; C4-C5-N8-O9 99°,7.9

CSCOC(=N)Cc1cccs1

conformer,shape,relative energy (kJ/mol)
1,C1-S2-C3-O4 69°; S2-C3-O4-C5 180°; C3-O4-C5-N6 0°; O4-C5-C7-C8 -176°; C5-C7-C8-C9 -95°,0.0
2,C1-S2-C3-O4 -70°; S2-C3-O4-C5 180°; C3-O4-C5-N6 0°; O4-C5-C7-C8 -176°; C5-C7-C8-C9 -98°,0.3
3,C1-S2-C3-O4 68°; S2-C3-O4-C5 -165°; C3-O4-C5-N6 -7°; O4-C5-C7-C8 -63°; C5-C7-C8-C9 90°,4.1
4,C1-S2-C3-O4 -60°; S2-C3-O4-C5 -70°; C3-O4-C5-N6 -10°; O4-C5-C7-C8 -67°; C5-C7-C8-C9 -71°,7.5

COC(=O)c1ccncc1[N+](=O)[O-]

conformer,shape,relative energy (kJ/mol)
1,C1-O2-C3-O4 -6°; O2-C3-C5-C6 128°; C9-C10-N11-O12 142°,0.0
2,C1-O2-C3-O4 -6°; O2-C3-C5-C6 79°; C9-C10-N11-O12 18°,3.4
3,C1-O2-C3-O4 3°; O2-C3-C5-C6 -62°; C9-C10-N11-O12 -30°,3.8